Chair cut from copper, Cu40, computed:

Root-mean-square spreads of the atoms along three axes (Å): as cut 4.0 × 2.5 × 2.3, relaxed 2.3 × 2.1 × 1.9

Energy released: 28.9 eV, error not measured

* * *

Dog cut from germanium, Ge36H48, heated, 1.5 ps at each temperature:

| temperature (K) | bonds left from before heating | pieces | outcome |
| --- | --- | --- | --- |
| 300 | 100% | 1 | holds its shape |
| 700 | 100% | 1 | holds its shape |
| 1100 | 100% | 1 | holds its shape |
| 1600 | 100% | 1 | holds its shape |
| 2200 | 98% | 1 | holds its shape |

* * *

Ladder cut from calcium oxide, Ca16O16, heated, 1.5 ps at each temperature:

temperature (K),bonds left from before heating,pieces,outcome
300,100%,1,bends but holds
700,100%,1,bends but holds
1100,98%,1,bends but holds
1600,90%,1,bends but holds
2200,67%,1,loses its order and draws into a ball

* * *

Pyramid cut from different solids and heated, 1.5 ps at each temperature:

cut from           atoms       300 K                         700 K                         1100 K                        1600 K                                 2200 K
potassium bromide  K11Br11     holds its shape               holds its shape               rearranges                    rearranges                             loses its order and draws into a ball
silicon            H24Si21     holds its shape               holds its shape               holds its shape               holds its shape                        holds its shape
silicon carbide    C15H38Si13  holds its shape               holds its shape               holds its shape               holds its shape                        holds its shape
gallium nitride    Ga11N11     bends but holds               bends but holds               bends but holds               bends but holds                        bends but holds
copper             Cu40        holds its shape               holds its shape               bends but holds               rearranges                             loses its order
copper chloride    Cu11Cl11    bends but holds               rearranges                    loses its order               loses its order                        loses its order
table salt         Na13Cl13    holds its shape               bends but holds               loses its order               loses its order                        loses its order
silver             Ag22        bends but holds               bends but holds               rearranges                    loses its order and draws into a ball  loses its order and draws into a ball
lithium fluoride   Li18F18     bends but holds               rearranges                    loses its order               loses its order                        loses its order
magnesium oxide    Mg21O21     holds its shape               bends but holds               bends but holds               bends but holds                        rearranges
zinc sulfide       Zn10S10     loses its shape without heat  loses its shape without heat  loses its shape without heat  loses its shape without heat           loses its shape without heat
gold               Au38        bends but holds               bends but holds               bends but holds               rearranges                             loses its order
germanium          Ge35H40     holds its shape               holds its shape               holds its shape               holds its shape                        holds its shape
calcium oxide      Ca23O23     holds its shape               holds its shape               bends but holds               bends but holds                        loses its order

* * *

Snake cut from potassium bromide, K17Br17, heated, 1.5 ps at each temperature:

| temperature (K) | bonds left from before heating | pieces | outcome |
| --- | --- | --- | --- |
| 300 | 100% | 1 | holds its shape |
| 700 | 98% | 1 | holds its shape |
| 1100 | 86% | 1 | bends but holds |
| 1600 | 69% | 1 | loses its order |
| 2200 | 59% | 3 | loses its order and sheds a piece |

Pieces at the end of 2200 K: K9Br9, K7Br7 and KBr

* * *

Spider cut from zinc oxide, Zn12O12:

Root-mean-square spreads of the atoms along three axes (Å): as cut 3.2 × 2.0 × 1.2, relaxed 2.2 × 2.0 × 1.4

Energy released: 15.8 eV, ±2%